Reaction thermochemistry (computed, gas phase, 298.15 K, ±0.7 kcal/mol)

| reaction | type | heat of reaction (kcal/mol) |
| --- | --- | --- |
| CN(C)C(O)C(=O)OC[N+](=O)[O-] + ClCl -> CN(C)C(O)(Cl)C(=O)OC[N+](=O)[O-] + Cl | chlorination of a saturated carbon | -27.9 |
| CN(C)C(O)C(=O)OC[N+](=O)[O-] + C -> CC(O)N(C)C + O=COC[N+](=O)[O-] | exchange of groups with methane | 7.8 |
| CC(C)(C)COC(=O)Oc1cc(C=O)cs1 + NO -> CC(C)(C)COC(=O)Oc1cc(C=NO)cs1 + O | oxime formation | -12.5 |
| CC(C)(C)COC(=O)Oc1cc(C=O)cs1 + CO -> COC(O)c1csc(OC(=O)OCC(C)(C)C)c1 | addition of methanol to the carbonyl group | -8.3 |
| C=CCC=NCSC + O -> CSCN=CCC(C)O | addition of water to the C=C bond | -16.0 |
| C=CCC=NCSC + ClCl -> C=CCC=NC(Cl)SC + Cl | chlorination of a saturated carbon | -30.4 |
| CSCNS(=O)(=O)CBr + Cl -> CSCNS(=O)(=O)CCl + Br | exchange of bromine for chlorine | 2.9 |
| CSCNS(=O)(=O)CBr + ClCl -> CSCNS(=O)(=O)C(Cl)Br + Cl | chlorination of a saturated carbon | -22.7 |
| CC(=O)COC(=O)C(O)Br + N -> CC(=O)COC(=O)C(N)O + Br | exchange of bromine for amino | 0.1 |
| CC(=O)COC(=O)C(O)Br + O -> CC(O)(O)COC(=O)C(O)Br | hydration of the carbonyl group | -7.5 |
| CC(C)(C)CC(O)CCl -> C=C(O)CC(C)(C)C + Cl | loss of hydrogen chloride | 9.7 |
| CC(C)(C)CC(O)CCl + C -> CCC(C)(C)C + OCCCl | exchange of groups with methane | 6.0 |
| COc1ccc2cccc(NC(C)=O)c2c1 + C -> CC + COc1ccc2cccc(NC=O)c2c1 | exchange of groups with methane | 10.1 |
| COc1ccc2cccc(NC(C)=O)c2c1 + ClCl -> COc1cc2c(NC(C)=O)cccc2cc1Cl + Cl | chlorination of the aromatic ring | -26.8 |
| OCC=C=CCCO + Br -> OCCC=CC(Br)CO | addition of hydrogen bromide to the C=C bond | -28.3 |
| OCC=C=CCCO + BrBr -> OCC=C(Br)C(Br)CCO | addition of bromine to the C=C bond | -37.2 |
| NCCC(O)Cc1ccccc1 -> NCCC=Cc1ccccc1 + O | loss of water | 11.2 |
| NCCC(O)Cc1ccccc1 + ClCl -> NCC(Cl)C(O)Cc1ccccc1 + Cl | chlorination of a saturated carbon | -31.5 |
| CC(C)CNC(=O)NCCN + ClCl -> CC(CCl)CNC(=O)NCCN + Cl | chlorination of a saturated carbon | -29.0 |
| CC(C)CNC(=O)NCCN + O -> CC(C)CNC(=O)O + NCCN | hydrolysis of the C(=O)-N bond | 4.1 |
| COCOc1cccc(S)c1 + O[N+](=O)[O-] -> COCOc1ccc([N+](=O)[O-])c(S)c1 + O | nitration of the aromatic ring with nitric acid | -28.2 |
| COCOc1cccc(S)c1 + O[N+](=O)[O-] -> COCOc1cc(S)cc([N+](=O)[O-])c1 + O | nitration of the aromatic ring with nitric acid | -30.0 |
| O=S(=O)(O)CC(F)F + C -> CC(F)F + CS(=O)(=O)O | exchange of groups with methane | -1.9 |
| O=S(=O)(O)CC(F)F + ClCl -> O=S(=O)(O)CC(F)(F)Cl + Cl | chlorination of a saturated carbon | -26.1 |